Isomers (calculated, isolated molecules, 298.15 K)

C7H8N2O2 (±2 kJ/mol):

isomer,relative enthalpy (kJ/mol)
CC(=O)Oc1cnccc1N,0
COc1cncc(C(N)=O)c1,29

C11H18O2 (±1 kJ/mol):

isomer,relative enthalpy (kJ/mol)
C=CC/C=C/C(=O)OCC(C)(C)C,0
C=CC/C=C\C(=O)OCC(C)(C)C,7

C5H8BrClO2 (±1.7 kJ/mol):

isomer,relative enthalpy (kJ/mol)
COC(=O)C[C@@H](Br)CCl,0
C[C@@H](CBr)OC(=O)CCl,6

C15H20O (±3 kJ/mol):

isomer,relative enthalpy (kJ/mol)
C=C[C@@H](OC/C=C/CC)c1ccc(C)cc1,0
C=C[C@@H](CC)OC/C=C\Cc1ccccc1,5

C6H12O3 (±1.7 kJ/mol):

isomer,relative enthalpy (kJ/mol)
OCC/C=C\[C@@H](O)CO,0
CO[C@@H](O)/C=C/CCO,21
COCCO/C=C/CO,86

C6H6FN3O4 (±3 kJ/mol):

isomer,relative enthalpy (kJ/mol)
COc1nc(C(=O)CF)n(C(=O)O)n1,0
COC(=O)n1nnc(F)c1OCC=O,184

C11H20O (±2 kJ/mol):

isomer,relative enthalpy (kJ/mol)
CCCC(=O)/C=C/CC(C)(C)C,0
CC(C)C/C=C/C(=O)CC(C)C,3
CCC/C=C/C(=O)CC(C)(C)C,6
C=CCC[C@@H](CC=O)C(C)(C)C,54
CC(C)(C)[C@@H](CC=O)CC1CC1,77
C=C[C@@H](CC)O/C=C/C(C)(C)C,103

C7H8N2S (±1.9 kJ/mol):

isomer,relative enthalpy (kJ/mol)
C=CCc1ccnc(S)n1,0
C=Cc1cnc(SC)cn1,17
CN(C)c1cscc1C#N,23
Sc1cnc(C2CC2)cn1,41
CC#Cc1cc(SC)n[nH]1,139